## Bonds broken and formed, calculated (isolated molecules, 298.15 K, bond dissociation enthalpies in kcal/mol, from a machine-learned potential, ±0.4 kcal/mol)

COC1COO1 + hydrogen, [H][H] → C1COO1 + methanol, CO
Broken: C-O in COC1COO1 91.1, H-H in hydrogen, [H][H] 104.1
Formed: C-H in C1COO1 95.7, O-H in methanol, CO 104.7
ΔH = 195.2 - 200.4 = -5.2 kcal/mol